Geometry, calculated (gas phase, Å, at the energy minimum):

25
C10H4N6O4S
C 3.94 -0.25 -2.13
O -4.01 2.02 5.80
O -2.77 -0.85 -0.14
H 4.97 0.02 -1.92
C -3.02 1.22 3.89
C -2.23 0.50 2.06
H 4.40 -0.94 -4.12
C 1.32 -0.94 -2.73
N -4.14 0.65 3.53
N -1.91 1.18 3.12
N -2.97 1.93 5.18
N 0.67 -0.21 -0.55
N -0.89 -1.10 -2.14
S -3.87 -0.05 2.06
O -1.29 0.29 1.11
C -0.53 -0.57 -0.94
H 2.05 -1.56 -4.65
C 2.33 -1.14 -3.70
H 3.21 0.37 -0.20
C 1.65 -0.39 -1.46
C 3.62 -0.79 -3.39
C 2.98 -0.05 -1.17
O -1.88 2.37 5.51
N 0.04 -1.28 -3.03
C -1.67 -0.42 0.01
SMILES: O=C(Oc1nc([N+](=O)[O-])ns1)c1nnc2ccccc2n1